# Geometry of FC(F)(F)O[C@H]1CC[C@H]2OCO[C@@H]2S1, C7H9F3O3S, computed (gas phase, Å, at the energy minimum)

Rotational constants (GHz): 1.311, 0.356, 0.333

23
C7H9F3O3S
C -1.0297 0.9454 0.7491
H -0.3329 -2.4836 0.6522
C -0.0502 2.3326 -2.4301
H -1.6572 0.7302 -1.2943
H 1.2843 0.7356 -0.5284
C -0.8157 1.1470 -0.7251
O 0.6643 1.0885 -2.4657
H -0.1675 1.3185 1.3024
F 1.0080 -2.8764 2.6322
O -0.5819 2.4854 -1.1344
O 1.0798 -1.1017 1.2969
C 0.4588 0.4984 -1.2047
H -0.8456 2.2835 -3.1779
C 1.7580 -2.1451 1.7942
C -0.0783 -1.4366 0.4972
C -1.2224 -0.5567 0.9891
H -2.1276 -0.8936 0.4820
H -1.3462 -0.7517 2.0544
H -1.9109 1.4848 1.0930
H 0.6290 3.1579 -2.6252
S 0.2929 -1.2993 -1.2742
F 2.7954 -1.6825 2.4654
F 2.1956 -2.9807 0.8520